Conformers (computed, gas phase, atoms numbered as in the SMILES, hydrogens last, machine-learned potential, ±0.1 kcal/mol)

CC#C[C@@](O)(CF)OC:

conformer  shape                                                    relative energy (kcal/mol)
1          C3-C4-O5-H13 167°; C3-C4-C6-F7 -169°; C3-C4-O8-C9 61°    0.00
2          C3-C4-O5-H13 53°; C3-C4-C6-F7 -64°; C3-C4-O8-C9 59°      1.22
3          C3-C4-O5-H13 -44°; C3-C4-C6-F7 69°; C3-C4-O8-C9 -175°    2.60
4          C3-C4-O5-H13 -179°; C3-C4-C6-F7 -179°; C3-C4-O8-C9 -63°  3.26
5          C3-C4-O5-H13 -28°; C3-C4-C6-F7 -176°; C3-C4-O8-C9 66°    3.31

CN(C)C[C@@H](N)CC1CC1:

conformer  shape                                                                                       relative energy (kcal/mol)
1          C1-N2-C4-C5 -164°; N2-C4-C5-N6 58°; C4-C5-N6-H20 -49°; C4-C5-C7-C8 68°; C5-C7-C8-C9 150°    0.00
2          C1-N2-C4-C5 75°; N2-C4-C5-N6 56°; C4-C5-N6-H20 -45°; C4-C5-C7-C8 172°; C5-C7-C8-C9 -156°    0.23
3          C1-N2-C4-C5 -167°; N2-C4-C5-N6 52°; C4-C5-N6-H20 75°; C4-C5-C7-C8 61°; C5-C7-C8-C9 -92°     0.70
4          C1-N2-C4-C5 167°; N2-C4-C5-N6 -179°; C4-C5-N6-H20 -178°; C4-C5-C7-C8 -57°; C5-C7-C8-C9 92°  1.12
5          C1-N2-C4-C5 -168°; N2-C4-C5-N6 53°; C4-C5-N6-H20 77°; C4-C5-C7-C8 172°; C5-C7-C8-C9 162°    1.37

O/N=C\c1nnns1:

conformer  shape                                                           relative energy (kcal/mol)
1          H9-O1-N2-C3 -180°; N2-C3-C4-N5 180°                             0.00
2          H9-O1-N2-C3 0°; N2-C3-C4-N5 1°; hydrogen bond O1-H···N5 1.80 Å  4.08
3          H9-O1-N2-C3 180°; N2-C3-C4-N5 1°                                6.93